Conformers of NC[C@H]1CCCC[C@H](CN[C@@H]2CC[C@@H]3CCC[C@H]32)N1, computed (gas phase, atoms numbered as in the SMILES, hydrogens last, ±0.004 eV)

conformer	shape	ΔE (eV)
1	H20-N1-C2-C3 -74°; N1-C2-C3-C4 178°; C7-C8-C9-N10 -177°; C8-C9-N10-C11 -67°; C9-N10-C11-C12 -154°	0.000
2	H20-N1-C2-C3 55°; N1-C2-C3-C4 64°; C7-C8-C9-N10 175°; C8-C9-N10-C11 173°; C9-N10-C11-C12 -70°	0.032
3	H20-N1-C2-C3 52°; N1-C2-C3-C4 170°; C7-C8-C9-N10 179°; C8-C9-N10-C11 -76°; C9-N10-C11-C12 92°	0.102
4	H20-N1-C2-C3 -171°; N1-C2-C3-C4 67°; C7-C8-C9-N10 169°; C8-C9-N10-C11 172°; C9-N10-C11-C12 -73°	0.138
5	H20-N1-C2-C3 67°; N1-C2-C3-C4 -60°; C7-C8-C9-N10 -177°; C8-C9-N10-C11 -53°; C9-N10-C11-C12 -68°	0.143